Calculated forces (kcal/mol/Å, ±0.2) and positions (Å), a distorted molecule. Atoms in the order of the SMILES, hydrogens last

## CC(=O)NCC(=O)Cc1ccc(F)cc1

Energy above the relaxed shape: 235.1 kcal/mol

Forces:
C1 67.7 136.6 12.5
C2 -68.4 -53.2 -165.4
O3 46.4 27.4 137.5
N4 46.2 -143.9 90.5
C5 145.6 230.9 -173.4
C6 55.9 -223.2 52.8
O7 -24.0 20.1 -73.6
C8 45.5 148.1 -55.8
C9 -167.1 1.7 132.9
C10 228.2 -3.0 -145.0
C11 -230.0 -91.8 -92.6
C12 149.8 56.2 -126.2
F13 -47.5 -0.8 25.4
C14 -41.6 13.7 176.0
C15 152.1 68.9 157.9
H16 27.4 -27.8 -12.1
H17 -50.3 -60.4 39.0
H18 -26.1 -23.8 -13.8
H19 -33.5 -34.7 -128.9
H20 -57.2 -24.3 11.5
H21 -103.8 31.7 201.2
H22 6.3 -16.0 23.3
H23 -27.0 4.1 7.2
H24 -23.5 0.1 5.2
H25 6.0 36.1 148.1
H26 -68.4 -17.7 -30.8
H27 -8.7 -54.8 -203.4

Positions:
C1 2.113 -4.257 -0.178
C2 2.091 -2.676 0.356
O3 2.406 -2.353 1.405
N4 1.556 -1.756 -0.544
C5 1.336 -0.584 -0.115
C6 0.691 0.432 -1.308
O7 0.516 -0.275 -2.249
C8 0.442 1.714 -0.979
C9 -0.795 1.863 -0.324
C10 -0.934 2.202 1.172
C11 -1.849 2.411 2.001
C12 -3.268 1.729 1.434
F13 -4.379 1.966 2.004
C14 -3.204 1.516 -0.126
C15 -2.120 1.486 -0.856
H16 3.169 -4.204 -0.027
H17 1.790 -4.533 0.742
H18 1.887 -4.261 -1.207
H19 1.363 -2.026 -1.392
H20 2.462 0.042 -0.067
H21 0.899 -0.386 0.662
H22 0.359 2.321 -1.953
H23 1.393 2.071 -0.508
H24 0.130 2.423 1.482
H25 -2.054 2.537 2.924
H26 -4.094 1.290 -0.538
H27 -2.030 1.249 -1.744

Bond to hydrogen, length, relaxed length, force on H away from its neighbour:
C1–H16 1.068 1.086 24.0
C1–H17 1.013 1.088 67.9
C1–H18 1.054 1.088 19.2
N4–H19 0.911 1.006 137.4
C5–H20 1.289 1.095 -61.3
C5–H21 0.913 1.093 227.7
C8–H22 1.151 1.089 -28.6
C8–H23 1.120 1.091 -18.6
C10–H24 1.130 1.081 -20.7
C11–H25 0.954 1.080 146.8
C14–H26 1.006 1.080 77.1
C15–H27 0.923 1.082 208.8